Computed conformers of CSc1ccc(C2CC2)s1 (gas phase, atoms numbered as in the SMILES, hydrogens last, from a machine-learned potential, ±0.1 kcal/mol)

| conformer | shape | ΔE (kcal/mol) |
| --- | --- | --- |
| 1 | C1-S2-C3-C4 98°; C5-C6-C7-C8 -99° | 0.00 |
| 2 | C1-S2-C3-C4 107°; C5-C6-C7-C8 49° | 0.13 |
| 3 | C1-S2-C3-C4 -104°; C5-C6-C7-C8 -25° | 0.26 |